Conformers, calculated (isolated molecules, atoms numbered as in the SMILES, hydrogens last, machine-learned potential, ±0.4 kJ/mol)

O=C(NC1CCCC1)[C@@H]1CCCC[C@@H]1C(F)F:

{"conformer": "1", "shape": "O1-C2-N3-C4 -1°; C2-N3-C4-C5 56°; O1-C2-C9-C10 65°; C13-C14-C15-F16 180°; C2 on C9 axial; C15 on C14 equatorial", "energy_above_the_lowest_kj_per_mol": 0.00}
{"conformer": "2", "shape": "O1-C2-N3-C4 1°; C2-N3-C4-C5 -163°; O1-C2-C9-C10 -178°; C13-C14-C15-F16 55°; C2 on C9 equatorial; C15 on C14 axial", "energy_above_the_lowest_kj_per_mol": 5.33}
{"conformer": "3", "shape": "O1-C2-N3-C4 0°; C2-N3-C4-C5 57°; O1-C2-C9-C10 -175°; C13-C14-C15-F16 55°; C2 on C9 equatorial; C15 on C14 axial", "energy_above_the_lowest_kj_per_mol": 7.53}
{"conformer": "4", "shape": "O1-C2-N3-C4 178°; C2-N3-C4-C5 -164°; O1-C2-C9-C10 71°; C13-C14-C15-F16 -180°; C2 on C9 axial; C15 on C14 equatorial", "energy_above_the_lowest_kj_per_mol": 8.13}
{"conformer": "5", "shape": "O1-C2-N3-C4 1°; C2-N3-C4-C5 -177°; O1-C2-C9-C10 27°; C13-C14-C15-F16 63°; C2 on C9 equatorial; C15 on C14 axial", "energy_above_the_lowest_kj_per_mol": 9.65}

O=C(NC1CCCC1)[C@@H]1CCCC[C@H]1C(F)F:

{"conformer": "1", "shape": "O1-C2-N3-C4 -1°; C2-N3-C4-C5 55°; O1-C2-C9-C10 59°; C13-C14-C15-F16 -55°; C2 on C9 equatorial; C15 on C14 equatorial", "energy_above_the_lowest_kj_per_mol": 0.00}
{"conformer": "2", "shape": "O1-C2-N3-C4 8°; C2-N3-C4-C5 -84°; O1-C2-C9-C10 56°; C13-C14-C15-F16 70°; C2 on C9 equatorial; C15 on C14 equatorial", "energy_above_the_lowest_kj_per_mol": 2.68}
{"conformer": "3", "shape": "O1-C2-N3-C4 9°; C2-N3-C4-C5 -87°; O1-C2-C9-C10 53°; C13-C14-C15-F16 72°; C2 on C9 equatorial; C15 on C14 equatorial", "energy_above_the_lowest_kj_per_mol": 2.74}
{"conformer": "4", "shape": "O1-C2-N3-C4 6°; C2-N3-C4-C5 79°; O1-C2-C9-C10 -116°; C13-C14-C15-F16 -62°; C2 on C9 equatorial; C15 on C14 equatorial", "energy_above_the_lowest_kj_per_mol": 9.77}
{"conformer": "5", "shape": "O1-C2-N3-C4 -2°; C2-N3-C4-C5 -73°; O1-C2-C9-C10 121°; C13-C14-C15-F16 67°; C2 on C9 axial; C15 on C14 axial", "energy_above_the_lowest_kj_per_mol": 10.81}

O=C(NC1CCCC1)[C@@H]1CCO[C@@H]2CSN[C@@H]21:

{"conformer": "1", "shape": "O1-C2-N3-C4 5°; C2-N3-C4-C5 -170°; O1-C2-C9-C10 -64°; C2 on C9 equatorial; C14 on C13 equatorial; N16 on C17 axial", "energy_above_the_lowest_kj_per_mol": 0.00}
{"conformer": "2", "shape": "O1-C2-N3-C4 2°; C2-N3-C4-C5 81°; O1-C2-C9-C10 -66°; C2 on C9 equatorial; C14 on C13 equatorial; N16 on C17 axial", "energy_above_the_lowest_kj_per_mol": 1.50}
{"conformer": "3", "shape": "O1-C2-N3-C4 2°; C2-N3-C4-C5 122°; O1-C2-C9-C10 -68°; C2 on C9 equatorial; C14 on C13 equatorial; N16 on C17 axial", "energy_above_the_lowest_kj_per_mol": 2.91}
{"conformer": "4", "shape": "O1-C2-N3-C4 -1°; C2-N3-C4-C5 136°; O1-C2-C9-C10 -70°; C2 on C9 equatorial; C14 on C13 equatorial; N16 on C17 axial", "energy_above_the_lowest_kj_per_mol": 3.05}
{"conformer": "5", "shape": "O1-C2-N3-C4 1°; C2-N3-C4-C5 118°; O1-C2-C9-C10 -67°; C2 on C9 equatorial; C14 on C13 equatorial; N16 on C17 axial", "energy_above_the_lowest_kj_per_mol": 4.26}

O=C(NC1CCCC1)[C@@H]1CCO[C@H]2CSN[C@@H]21:

{"conformer": "1", "shape": "O1-C2-N3-C4 4°; C2-N3-C4-C5 -171°; O1-C2-C9-C10 -18°; C2 on C9 axial; C14 on C13 equatorial; N16 on C17 equatorial", "energy_above_the_lowest_kj_per_mol": 0.00}
{"conformer": "2", "shape": "O1-C2-N3-C4 7°; C2-N3-C4-C5 -161°; O1-C2-C9-C10 -15°; C2 on C9 axial; C14 on C13 equatorial; N16 on C17 equatorial", "energy_above_the_lowest_kj_per_mol": 3.60}
{"conformer": "3", "shape": "O1-C2-N3-C4 2°; C2-N3-C4-C5 81°; O1-C2-C9-C10 113°; C2 on C9 axial; C14 on C13 equatorial; N16 on C17 equatorial; hydrogen bond N16-H···O1 2.18 Å", "energy_above_the_lowest_kj_per_mol": 7.06}
{"conformer": "4", "shape": "O1-C2-N3-C4 -170°; C2-N3-C4-C5 84°; O1-C2-C9-C10 28°; C2 on C9 axial; C14 on C13 equatorial; N16 on C17 equatorial", "energy_above_the_lowest_kj_per_mol": 14.10}

O=C(NC1CCCC1)[C@@H]1CCO[C@H]2CSN[C@H]21:

{"conformer": "1", "shape": "O1-C2-N3-C4 3°; C2-N3-C4-C5 -158°; O1-C2-C9-C10 80°; C2 on C9 axial; C14 on C13 equatorial; N16 on C17 axial", "energy_above_the_lowest_kj_per_mol": 0.00}
{"conformer": "2", "shape": "O1-C2-N3-C4 -2°; C2-N3-C4-C5 78°; O1-C2-C9-C10 76°; C2 on C9 axial; C14 on C13 equatorial; N16 on C17 axial", "energy_above_the_lowest_kj_per_mol": 0.27}
{"conformer": "3", "shape": "O1-C2-N3-C4 2°; C2-N3-C4-C5 76°; O1-C2-C9-C10 23°; C2 on C9 axial; C14 on C13 equatorial; N16 on C17 axial", "energy_above_the_lowest_kj_per_mol": 0.54}
{"conformer": "4", "shape": "O1-C2-N3-C4 2°; C2-N3-C4-C5 81°; O1-C2-C9-C10 -12°; C2 on C9 equatorial; C14 on C13 axial; N16 on C17 equatorial", "energy_above_the_lowest_kj_per_mol": 1.28}
{"conformer": "5", "shape": "O1-C2-N3-C4 -1°; C2-N3-C4-C5 72°; O1-C2-C9-C10 13°; C2 on C9 axial; C14 on C13 equatorial; N16 on C17 axial", "energy_above_the_lowest_kj_per_mol": 1.84}

O=C(NC1CCCC1)N[C@@]12CCCC[C@@H]1C[C@@H]1OCC[C@@H]1C2:

{"conformer": "1", "shape": "O1-C2-N3-C4 -10°; C2-N3-C4-C5 -167°; O1-C2-N9-C10 -5°; C2-N9-C10-C11 63°", "energy_above_the_lowest_kj_per_mol": 0.00}
{"conformer": "2", "shape": "O1-C2-N3-C4 12°; C2-N3-C4-C5 77°; O1-C2-N9-C10 12°; C2-N9-C10-C11 53°", "energy_above_the_lowest_kj_per_mol": 1.61}
{"conformer": "3", "shape": "O1-C2-N3-C4 167°; C2-N3-C4-C5 -159°; O1-C2-N9-C10 4°; C2-N9-C10-C11 176°", "energy_above_the_lowest_kj_per_mol": 2.58}
{"conformer": "4", "shape": "O1-C2-N3-C4 13°; C2-N3-C4-C5 -175°; O1-C2-N9-C10 12°; C2-N9-C10-C11 53°", "energy_above_the_lowest_kj_per_mol": 2.62}
{"conformer": "5", "shape": "O1-C2-N3-C4 159°; C2-N3-C4-C5 81°; O1-C2-N9-C10 10°; C2-N9-C10-C11 54°", "energy_above_the_lowest_kj_per_mol": 2.68}